Deprotonation enthalpies of NNC1CCCO1 (computed, isolated molecules, 298.15 K, machine-learned potential, ±1.8 kJ/mol):

ion formed,atom,deprotonation enthalpy (kJ/mol)
[NH-]NC1CCCO1,N,1641